Calculated tautomeric equilibria (isolated molecules, 298.15 K, ±3 kJ/mol)

tautomer A,tautomer B,ΔH (A to B) (kJ/mol),ΔG (A to B) (kJ/mol),B at equilibrium (%)
NC(=O)N1CCNC1,N=C(O)N1CCNC1,62,62,<1
NC(=O)NN(B(O)O)c1cccc(F)c1,NC(O)=NN(B(O)O)c1cccc(F)c1,51,49,<1
NC(=O)NN(B(O)O)c1cccc(F)c1,N=C(O)NN(B(O)O)c1cccc(F)c1,83,81,<1